# Geometry (computed, isolated molecules, Å, at the energy minimum)

## CC[C@H]1[C@H]2CCN(C=O)[C@@H]2O[C@@]2(B(O)O)N[C@H](NC)C[C@@H]12, C13H24BN3O4

Rotational constants (GHz): 0.359, 0.233, 0.226

45
CC[C@H]1[C@H]2CCN(C=O)[C@@H]2O[C@@]2(B(O)O)N[C@H](NC)C[C@@H]12
C -0.541 -0.569 3.510
C -1.317 -0.418 2.207
C -0.621 -1.088 1.025
C -1.446 -1.100 -0.262
C -2.970 -1.051 -0.272
C -3.254 -0.791 -1.755
N -2.110 0.026 -2.170
C -2.198 0.930 -3.175
O -3.143 1.021 -3.934
C -1.075 0.063 -1.161
O 0.208 -0.106 -1.715
C 1.224 -0.639 -0.767
B 1.564 -2.120 -1.254
O 2.267 -2.940 -0.433
O 1.135 -2.553 -2.466
N 2.368 0.215 -0.792
C 2.013 1.463 -0.128
N 3.225 2.138 0.272
C 2.982 3.422 0.907
C 1.046 0.996 0.988
C 0.782 -0.500 0.705
H -0.384 -1.624 3.739
H -1.083 -0.123 4.342
H 0.437 -0.094 3.457
H -2.299 -0.878 2.330
H -1.500 0.639 1.999
H -0.462 -2.131 1.315
H -1.159 -1.987 -0.839
H -3.336 -0.218 0.330
H -3.436 -1.966 0.088
H -4.177 -0.250 -1.946
H -3.283 -1.722 -2.324
H -1.309 1.573 -3.245
H -1.107 1.020 -0.623
H 2.425 -3.798 -0.832
H 0.610 -1.856 -2.877
H 2.747 0.363 -1.718
H 1.483 2.149 -0.801
H 3.749 1.523 0.882
H 3.931 3.864 1.201
H 2.509 4.091 0.188
H 2.336 3.371 1.793
H 1.513 1.135 1.963
H 0.135 1.591 0.983
H 1.520 -1.074 1.263

## CC[C@H]1[C@H]2CCN(C=O)[C@@H]2O[C@@]2(B(O)O)N[C@@H](NC)C[C@H]12, C13H24BN3O4

Rotational constants (GHz): 0.408, 0.239, 0.211

45
CC[C@H]1[C@H]2CCN(C=O)[C@@H]2O[C@@]2(B(O)O)N[C@@H](NC)C[C@H]12
C -0.043 3.188 -2.045
C 0.378 1.751 -1.764
C 0.116 1.293 -0.330
C -1.332 0.854 -0.040
C -2.549 1.414 -0.771
C -3.651 0.445 -0.332
N -2.933 -0.821 -0.170
C -3.551 -2.021 -0.290
O -4.756 -2.162 -0.365
C -1.501 -0.650 -0.261
O -0.820 -1.437 0.702
C 0.409 -0.786 1.136
B 0.083 -0.085 2.535
O -1.022 -0.454 3.232
O 0.949 0.822 3.069
N 1.470 -1.770 1.293
C 2.783 -1.109 1.073
N 3.706 -1.890 0.275
C 3.196 -2.312 -1.023
C 2.428 0.243 0.417
C 0.976 0.072 0.004
H -1.107 3.342 -1.878
H 0.496 3.876 -1.393
H 0.175 3.464 -3.075
H -0.116 1.066 -2.459
H 1.449 1.657 -1.960
H 0.375 2.111 0.349
H -1.527 1.009 1.027
H -2.411 1.363 -1.852
H -2.778 2.443 -0.501
H -4.099 0.752 0.615
H -4.452 0.323 -1.058
H -2.845 -2.863 -0.295
H -1.147 -0.943 -1.256
H -1.541 -1.065 2.695
H 0.662 1.114 3.938
H 1.437 -2.253 2.181
H 3.284 -0.939 2.027
H 3.987 -2.704 0.804
H 2.228 -2.818 -0.964
H 3.094 -1.446 -1.677
H 3.920 -2.981 -1.481
H 3.096 0.455 -0.415
H 2.522 1.042 1.150
H 0.960 -0.591 -0.868

## CC[C@H]1[C@@H]2NCNC[C@]12C(=O)Oc1cccnc1, C13H17N3O2

Rotational constants (GHz): 0.893, 0.249, 0.223

35
CC[C@H]1[C@@H]2NCNC[C@]12C(=O)Oc1cccnc1
C -1.995 0.961 1.845
C -2.148 0.915 0.331
C -1.888 -0.457 -0.238
C -1.193 -0.674 -1.545
N -1.652 -1.669 -2.488
C -1.203 -3.006 -2.172
N -1.432 -3.321 -0.766
C -0.448 -2.613 0.045
C -0.518 -1.126 -0.255
C 0.670 -0.403 0.255
O 1.467 -0.870 1.024
O 0.767 0.867 -0.236
C 1.784 1.668 0.263
C 3.123 1.358 0.097
C 4.049 2.276 0.571
C 3.596 3.444 1.174
N 2.305 3.740 1.333
C 1.416 2.853 0.883
H -0.970 0.738 2.145
H -2.644 0.229 2.326
H -2.250 1.945 2.238
H -1.486 1.642 -0.136
H -3.166 1.199 0.056
H -2.656 -1.194 -0.028
H -0.760 0.211 -1.993
H -2.663 -1.663 -2.499
H -0.137 -3.074 -2.427
H -1.752 -3.711 -2.793
H -1.348 -4.315 -0.606
H -0.644 -2.788 1.103
H 0.575 -2.950 -0.164
H 3.422 0.436 -0.376
H 5.109 2.091 0.474
H 4.301 4.176 1.547
H 0.367 3.087 1.013

## CC[C@H]1C[C@H](B(O)O)[C@H](F)[C@H]2CC[C@@H]2N1, C10H19BFNO2

Rotational constants (GHz): 0.663, 0.572, 0.354

34
CC[C@H]1C[C@H](B(O)O)[C@H](F)[C@H]2CC[C@@H]2N1
C -1.966 -0.816 -2.943
C -1.546 0.462 -2.232
C -0.703 0.214 -0.988
C -0.310 1.546 -0.328
C 1.079 1.581 0.347
B 2.230 1.211 -0.688
O 3.408 0.616 -0.359
O 2.032 1.558 -1.994
C 1.115 0.802 1.657
F 2.440 0.799 2.163
C 0.620 -0.605 1.524
C 0.389 -1.501 2.759
C -0.918 -1.993 2.091
C -0.903 -0.695 1.270
N -1.446 -0.659 -0.065
H -2.626 -1.419 -2.320
H -2.502 -0.591 -3.864
H -1.095 -1.418 -3.207
H -0.959 1.083 -2.912
H -2.429 1.035 -1.939
H 0.224 -0.279 -1.317
H -0.291 2.301 -1.113
H -1.096 1.845 0.371
H 1.274 2.628 0.611
H 3.474 0.474 0.590
H 2.804 1.353 -2.526
H 0.527 1.314 2.422
H 1.173 -1.149 0.753
H 0.181 -0.900 3.644
H 1.151 -2.237 2.997
H -0.721 -2.854 1.449
H -1.784 -2.196 2.715
H -1.373 0.088 1.873
H -1.453 -1.597 -0.443

## CC[C@H]1C[C@H](B(O)O)[C@@H](F)[C@H]2CC[C@@H]2N1, C10H19BFNO2

Rotational constants (GHz): 0.637, 0.574, 0.381

34
CC[C@H]1C[C@H](B(O)O)[C@@H](F)[C@H]2CC[C@@H]2N1
C -1.473 -2.292 2.290
C -1.992 -1.071 1.543
C -0.963 -0.442 0.605
C 0.313 -0.016 1.351
C 0.991 1.264 0.815
B -0.012 2.485 0.821
O -0.792 2.650 1.932
O -0.041 3.334 -0.252
C 1.719 1.098 -0.510
F 2.871 0.323 -0.285
C 0.885 0.399 -1.549
C 1.488 -0.107 -2.877
C 0.571 -1.349 -2.750
C 0.511 -1.067 -1.241
N -0.681 -1.385 -0.486
H -0.663 -2.027 2.969
H -1.096 -3.032 1.587
H -2.264 -2.749 2.883
H -2.323 -0.306 2.250
H -2.867 -1.353 0.950
H -1.420 0.477 0.201
H 0.035 0.185 2.386
H 1.024 -0.843 1.374
H 1.766 1.539 1.542
H -1.378 3.407 1.916
H -0.635 4.082 -0.168
H 2.078 2.063 -0.870
H -0.014 0.988 -1.746
H 2.535 -0.375 -2.749
H 1.374 0.521 -3.757
H -0.399 -1.159 -3.214
H 0.949 -2.314 -3.078
H 1.378 -1.532 -0.770
H -1.477 -1.396 -1.112

## CC[C@H]1C[C@@H](B(O)O)O[C@@H]1NC, C7H16BNO3

Rotational constants (GHz): 1.356, 0.564, 0.442

28
CC[C@H]1C[C@@H](B(O)O)O[C@@H]1NC
C 1.179 -1.201 -2.756
C 1.669 -0.934 -1.340
C 0.545 -0.850 -0.318
C 1.023 -0.665 1.122
C -0.156 0.059 1.763
B 0.183 0.897 3.058
O 0.190 2.253 3.005
O 0.496 0.247 4.211
O -0.568 0.978 0.738
C -0.404 0.337 -0.548
N -1.634 -0.076 -1.147
C -2.581 1.010 -1.360
H 2.011 -1.249 -3.456
H 0.493 -0.424 -3.089
H 0.640 -2.148 -2.805
H 2.360 -1.724 -1.035
H 2.236 0.001 -1.309
H -0.054 -1.765 -0.377
H 1.264 -1.605 1.615
H 1.910 -0.026 1.142
H -0.958 -0.666 1.957
H -0.063 2.527 2.117
H 0.708 0.859 4.918
H 0.037 1.099 -1.195
H -2.054 -0.815 -0.598
H -2.134 1.735 -2.039
H -2.861 1.530 -0.440
H -3.477 0.617 -1.834